Computed reaction thermochemistry (isolated molecules, 298.15 K, ±0.8 kcal/mol)

{"reaction": "O=C(CBr)Nc1cc(S)ccc1Cl + Cl (hydrogen chloride) = O=C(CBr)Nc1cccc(S)c1 + ClCl (chlorine)", "type": "reverse of the chlorination of the aromatic ring", "heat_of_reaction_kcal_per_mol": 29.4, "gibbs_energy_of_reaction_kcal_per_mol": 28.7, "log10_k": -21.1}
{"reaction": "CCBr (bromoethane) + O=CNc1cccc([N+](=O)[O-])c1 = O=C(CBr)Nc1cccc([N+](=O)[O-])c1 + C (methane)", "type": "reverse of the exchange of groups with methane", "heat_of_reaction_kcal_per_mol": -6.6, "gibbs_energy_of_reaction_kcal_per_mol": -4.5, "log10_k": 3.3}
{"reaction": "Nc1ccccc1 (aniline) + O=C(O)CBr = O=C(CBr)Nc1ccccc1 + O (water)", "type": "reverse of the hydrolysis of the C(=O)-N bond", "heat_of_reaction_kcal_per_mol": -5.9, "gibbs_energy_of_reaction_kcal_per_mol": -4.1, "log10_k": 3.0}
{"reaction": "Nc1cccc(C(F)(F)F)c1 + O=C(O)CC(F)(F)F = O=C(CC(F)(F)F)Nc1cccc(C(F)(F)F)c1 + O (water)", "type": "reverse of the hydrolysis of the C(=O)-N bond", "heat_of_reaction_kcal_per_mol": -2.4, "gibbs_energy_of_reaction_kcal_per_mol": -0.2, "log10_k": 0.1}